# Computed heats of reaction (gas phase, 298.15 K, ±2 to 5 kJ/mol)

| reaction | type | heat of reaction (kJ/mol) |
| --- | --- | --- |
| CSc1cccc(CCC#N)c1 + nitric acid (O[N+](=O)[O-]) = CSc1ccc([N+](=O)[O-])c(CCC#N)c1 + water (O) | nitration of the aromatic ring with nitric acid | -128 |
| CSc1cccc(CCC#N)c1 + chlorine (ClCl) = CSc1cccc(CC(Cl)C#N)c1 + hydrogen chloride (Cl) | chlorination of a saturated carbon | -105 |
| CN(CC(F)(F)F)C(=O)CCN + water (O) = CNCC(F)(F)F + NCCC(=O)O | hydrolysis of the C(=O)-N bond | 20 |
| CN(CC(F)(F)F)C(=O)CCN + chlorine (ClCl) = CN(CC(F)(F)F)C(=O)CC(N)Cl + hydrogen chloride (Cl) | chlorination of a saturated carbon | -138 |
| CS(=O)CP(=O)(O)O + chlorine (ClCl) = CS(=O)C(Cl)P(=O)(O)O + hydrogen chloride (Cl) | chlorination of a saturated carbon | -96 |
| CS(=O)CP(=O)(O)O + chlorine (ClCl) = O=S(CCl)CP(=O)(O)O + hydrogen chloride (Cl) | chlorination of a saturated carbon | -97 |
| COC(=O)C=Cc1cccc(CC#N)c1 + chlorine (ClCl) = COC(=O)C=Cc1ccc(Cl)c(CC#N)c1 + hydrogen chloride (Cl) | chlorination of the aromatic ring | -123 |
| COC(=O)C=Cc1cccc(CC#N)c1 + hydrogen chloride (Cl) = COC(=O)C(Cl)Cc1cccc(CC#N)c1 | addition of hydrogen chloride to the C=C bond | -38 |
| COC(=O)N1CCOC(CO)C1 = COC(=O)N1CCOC(C=O)C1 + hydrogen ([H][H]) | loss of hydrogen from the alcohol | 87 |
| COC(=O)N1CCOC(CO)C1 + chlorine (ClCl) = COC(=O)N1CCOC(CO)C1Cl + hydrogen chloride (Cl) | chlorination of a saturated carbon | -128 |
| COC(=O)CNS(=O)(=O)C[N+](=O)[O-] + methane (C) = CNS(=O)(=O)C[N+](=O)[O-] + methyl acetate (COC(C)=O) | exchange of groups with methane | 8 |
| COC(=O)CNS(=O)(=O)C[N+](=O)[O-] + methane (C) = CCNS(=O)(=O)C[N+](=O)[O-] + methyl formate (COC=O) | exchange of groups with methane | 29 |
| CON(Cl)C(=O)O + methylamine (CN) = CNC(=O)N(Cl)OC + water (O) | condensation of the acid with methylamine | -47 |
| CON(Cl)C(=O)O + methanol (CO) = COC(=O)N(Cl)OC + water (O) | esterification with methanol | -20 |
| CSC1(C(=O)OC2CCCC2)CCC(Cc2ccnnc2)C1 + hydrogen peroxide (OO) = CS(=O)C1(C(=O)OC2CCCC2)CCC(Cc2ccnnc2)C1 + water (O) | oxidation of the sulfur atom with hydrogen peroxide | -221 |
| CSC1(C(=O)OC2CCCC2)CCC(Cc2ccnnc2)C1 + nitric acid (O[N+](=O)[O-]) = CSC1(C(=O)OC2CCCC2)CCC(Cc2cnnc([N+](=O)[O-])c2)C1 + water (O) | nitration of the aromatic ring with nitric acid | -109 |
| NCc1oc(C(F)(F)F)cc1Cc1ccccc1 + nitric acid (O[N+](=O)[O-]) = NCc1oc(C(F)(F)F)cc1Cc1ccc([N+](=O)[O-])cc1 + water (O) | nitration of the aromatic ring with nitric acid | -127 |
| NCc1oc(C(F)(F)F)cc1Cc1ccccc1 + methane (C) = methylamine (CN) + Cc1oc(C(F)(F)F)cc1Cc1ccccc1 | exchange of groups with methane | 18 |
| CC(C)(C)C=CC(C=O)[N+](=O)[O-] + methanol (CO) = COC(O)C(C=CC(C)(C)C)[N+](=O)[O-] | addition of methanol to the carbonyl group | -71 |
| CC(C)(C)C=CC(C=O)[N+](=O)[O-] + hydrogen chloride (Cl) = CC(C)(C)C(Cl)CC(C=O)[N+](=O)[O-] | addition of hydrogen chloride to the C=C bond | -68 |
| C=CCC(C)(C)S + water (O) = CC(C)(S)CCCO | addition of water to the C=C bond | -32 |
| C=CCC(C)(C)S + hydrogen chloride (Cl) = CC(C)(S)CCCCl | addition of hydrogen chloride to the C=C bond | -60 |
| COCSCBr + chlorine (ClCl) = COCSC(Cl)Br + hydrogen chloride (Cl) | chlorination of a saturated carbon | -98 |
| COCSCBr + hydrogen peroxide (OO) = COCS(=O)CBr + water (O) | oxidation of the sulfur atom with hydrogen peroxide | -198 |